Effects of one substituent, calculated (gas phase, 298.15 K, ±0.5 kcal/mol)

Bond dissociation enthalpy

substituent: molecule; product; bond dissociation enthalpy (kcal/mol)
mercapto: COCOC(=O)C(O)S; CO[CH]OC(=O)C(O)S + [H]; 98.2
methyl: COCOC(=O)C(C)O; CO[CH]OC(=O)C(C)O + [H]; 98.6
cyclopropyl: COCOC(=O)C(O)C1CC1; CO[CH]OC(=O)C(O)C1CC1 + [H]; 98.7
dimethylamino: COCOC(=O)C(O)N(C)C; CO[CH]OC(=O)C(O)N(C)C + [H]; 98.9
nitro: COCOC(=O)C(O)[N+](=O)[O-]; CO[CH]OC(=O)C(O)[N+](=O)[O-] + [H]; 99.1

methyl: Cc1cccc(C(=O)OCN)c1; Cc1[c]ccc(C(=O)OCN)c1 + [H]; 112.6
methoxy: COc1cccc(C(=O)OCN)c1; COc1[c]ccc(C(=O)OCN)c1 + [H]; 113.3
ethynyl: C#Cc1cccc(C(=O)OCN)c1; C#Cc1[c]ccc(C(=O)OCN)c1 + [H]; 114.1
methylsulfonyl: CS(=O)(=O)c1cccc(C(=O)OCN)c1; CS(=O)(=O)c1[c]ccc(C(=O)OCN)c1 + [H]; 114.6
methoxycarbonyl: COC(=O)c1cccc(C(=O)OCN)c1; COC(=O)c1[c]ccc(C(=O)OCN)c1 + [H]; 115.0

Deprotonation enthalpy

substituent: molecule; product; deprotonation enthalpy (kcal/mol)
cyano: N#CN(C(=O)O)C1CO1; N#CN(C(=O)[O-])C1CO1; 318.5
4-cyanophenyl: N#Cc1ccc(N(C(=O)O)C2CO2)cc1; N#Cc1ccc(N(C(=O)[O-])C2CO2)cc1; 321.3
acetoxy: CC(=O)ON(C(=O)O)C1CO1; CC(=O)ON(C(=O)[O-])C1CO1; 324.0
2-thienyl: O=C(O)N(c1cccs1)C1CO1; O=C([O-])N(c1cccs1)C1CO1; 327.6
4-fluorophenyl: O=C(O)N(c1ccc(F)cc1)C1CO1; O=C([O-])N(c1ccc(F)cc1)C1CO1; 331.4